# Conformers (computed, isolated molecules, atoms numbered as in the SMILES, hydrogens last, from a machine-learned potential, ±0.4 kJ/mol)

## C=CN(C)Cc1ccc(C)cc1

conformer: shape, ΔE (kJ/mol)
- 1: C1-C2-N3-C4 8°; C2-N3-C5-C6 154°; N3-C5-C6-C7 -43°, 0.0
- 2: C1-C2-N3-C4 6°; C2-N3-C5-C6 -89°; N3-C5-C6-C7 47°, 0.6
- 3: C1-C2-N3-C4 6°; C2-N3-C5-C6 -89°; N3-C5-C6-C7 -129°, 0.7
- 4: C1-C2-N3-C4 144°; C2-N3-C5-C6 -168°; N3-C5-C6-C7 59°, 3.1

## C=CN(C)Cc1ccc(Cl)cc1

- 1: C1-C2-N3-C4 -6°; C2-N3-C5-C6 90°; N3-C5-C6-C7 137°, 0.0
- 2: C1-C2-N3-C4 6°; C2-N3-C5-C6 -89°; N3-C5-C6-C7 50°, 0.0
- 3: C1-C2-N3-C4 6°; C2-N3-C5-C6 -87°; N3-C5-C6-C7 -148°, 0.1
- 4: C1-C2-N3-C4 -9°; C2-N3-C5-C6 -62°; N3-C5-C6-C7 -40°, 2.9
- 5: C1-C2-N3-C4 148°; C2-N3-C5-C6 -75°; N3-C5-C6-C7 -28°, 3.7

## C=CN(C)Cc1cccs1

- 1: C1-C2-N3-C4 7°; C2-N3-C5-C6 -83°; N3-C5-C6-C7 49°, 0.0
- 2: C1-C2-N3-C4 7°; C2-N3-C5-C6 -82°; N3-C5-C6-C7 37°, 0.1
- 3: C1-C2-N3-C4 -7°; C2-N3-C5-C6 74°; N3-C5-C6-C7 -85°, 0.2
- 4: C1-C2-N3-C4 -154°; C2-N3-C5-C6 -85°; N3-C5-C6-C7 45°, 5.1